Conformers of N#CN1CC[C@H](C2CC2)CC1=O (computed, gas phase, atoms numbered as in the SMILES, hydrogens last, ±0.1 kcal/mol)

{"conformer": "1", "shape": "C5-C6-C7-C8 156°", "delta_e_kcal_per_mol": 0.00}
{"conformer": "2", "shape": "C5-C6-C7-C8 39°", "delta_e_kcal_per_mol": 1.59}
{"conformer": "3", "shape": "C5-C6-C7-C8 83°", "delta_e_kcal_per_mol": 2.66}
{"conformer": "4", "shape": "C5-C6-C7-C8 -94°", "delta_e_kcal_per_mol": 3.61}
{"conformer": "5", "shape": "C5-C6-C7-C8 -41°", "delta_e_kcal_per_mol": 3.88}